## Reaction enthalpies from bond strengths (calculated, isolated molecules, 298.15 K, bond dissociation enthalpies in kJ/mol, ±2 kJ/mol)

O=C(O)COC=CC1CO1 + F -> O=C(O)CF + OC=CC1CO1: ΔH 10.8 kJ/mol
  broken: C-O in O=C(O)COC=CC1CO1 237.0, F-H in F 570.3
  formed: C-F in O=C(O)CF 435.2, O-H in OC=CC1CO1 361.3

O=CC=COCCCl + OO -> OOCCCl + O=CC=CO: ΔH -39.0 kJ/mol
  broken: O-C in O=CC=COCCCl 433.9, O-O in OO 209.5
  formed: O-O in OOCCCl 184.4, C-O in O=CC=CO 498.0

O=CC=COC[SiH3] + OO -> OC[SiH3] + O=CC=COO: ΔH 6.8 kJ/mol
  broken: C-O in O=CC=COC[SiH3] 258.1, O-O in OO 209.5
  formed: C-O in OC[SiH3] 361.8, O-O in O=CC=COO 99.0

O=[N+]([O-])COC=CCCl + Cl -> ClC=CCCl + O=[N+]([O-])CO: ΔH -1.9 kJ/mol
  broken: C-O in O=[N+]([O-])COC=CCCl 418.5, Cl-H in Cl 431.1
  formed: C-Cl in ClC=CCCl 398.0, O-H in O=[N+]([O-])CO 453.5

O=[N+]([O-])COC=Cc1ccc(C(F)(F)F)cc1 + Cl -> FC(F)(F)c1ccc(C=COCCl)cc1 + O=[NH+][O-]: ΔH 30.7 kJ/mol
  broken: C-N in O=[N+]([O-])COC=Cc1ccc(C(F)(F)F)cc1 237.6, Cl-H in Cl 431.1
  formed: C-Cl in FC(F)(F)c1ccc(C=COCCl)cc1 343.5, N-H in O=[NH+][O-] 294.5

O=[N+]([O-])COC=Cc1ccco1 + OO -> OC=Cc1ccco1 + O=[N+]([O-])COO: ΔH -39.6 kJ/mol
  broken: C-O in O=[N+]([O-])COC=Cc1ccco1 420.9, O-O in OO 209.5
  formed: C-O in OC=Cc1ccco1 475.9, O-O in O=[N+]([O-])COO 194.1